**Geometry (computed, gas phase, Å, at the energy minimum)**

25
C8H15ClO
H 1.4314 -0.0979 -1.4127
C 0.0577 1.4454 -1.9481
H 0.2267 -0.5880 -2.6090
H -1.5722 -1.4904 1.4385
C 0.5618 1.9236 0.5085
H -0.9739 0.8849 1.5808
Cl -1.2720 1.5994 -3.1509
O -0.4225 -0.6102 -0.6900
H -0.6828 -3.1409 -0.2249
H -1.3583 1.9957 -0.4541
C -0.2958 -3.1051 0.7911
H 0.9212 1.8964 -2.4356
C 0.3741 -0.0226 -1.6901
H 1.6028 1.7840 0.2010
H 0.5564 2.7927 1.1670
H -0.1288 -1.6952 2.4170
H 1.2399 -0.8806 0.4797
C -0.5066 -1.7247 1.3927
H -0.2862 3.2901 -0.9499
C 0.0725 0.7191 1.3095
C 0.1773 -0.6247 0.6031
H 0.6365 0.6456 2.2426
H -0.8015 -3.8700 1.3778
H 0.7652 -3.3562 0.7585
C -0.3230 2.2295 -0.7027

Structure: CC[C@@H]1CCC[C@H](Cl)CO1

30
C11H17NO
H -1.2788 0.1375 4.4360
H -3.0087 0.5454 4.3973
C 0.3768 -1.3723 -2.4251
H -0.5815 3.7851 -0.6417
C -0.0710 -0.0586 -0.4377
C -0.5102 -0.6898 -1.5994
H 3.2241 -0.8560 -0.6925
H 3.1019 -1.4640 -3.7736
H -1.4229 2.6256 1.2385
H -1.5594 -0.6430 -1.8604
C -1.0408 0.6736 0.4583
H 2.2090 -2.9643 -3.5603
H -2.4524 -1.0290 3.7873
H 0.2889 2.2442 1.0727
C -0.6917 2.1528 0.5855
H -0.1273 0.0843 2.3296
H -1.3223 -1.0618 1.7034
H -2.0351 0.6095 0.0119
H 3.5364 -2.5614 -2.4691
O -2.0980 0.6288 2.5972
H -0.0428 2.4152 -1.3333
C 1.2898 -0.1287 -0.1303
H 1.6665 0.3536 0.7628
H 0.0080 -1.8556 -3.3210
C 2.6978 -2.1502 -3.0282
C 2.1749 -0.8114 -0.9558
N -0.7574 2.7932 -0.7240
C -2.2092 0.0350 3.8684
C -1.0985 0.0053 1.8220
C 1.7339 -1.4429 -2.1184

Structure: COC[C@@H](CN)c1ccc(C)cc1

22
C7H10N2O3
H -1.1603 -2.5067 1.9088
H 0.6051 -0.5926 -1.8686
H 0.5187 1.4945 1.3074
H 0.3970 1.0964 -2.2985
H 1.8833 0.4579 1.6793
C 0.1195 -0.5802 1.1941
N -0.9229 -0.6219 0.2924
O 0.2884 -1.3862 2.0956
H -2.6284 -3.2227 1.2243
C 1.0487 0.5904 0.9978
C 0.4156 0.3986 -1.4590
C -0.9375 0.3845 -0.7717
C 1.5171 0.7826 -0.4454
N -1.9197 -2.5153 1.2449
O -2.8032 -1.5654 -0.6111
C 1.9201 2.2174 -0.6955
H 2.3844 2.3986 -1.6822
H 2.4024 0.1742 -0.6417
C -1.9592 -1.6017 0.2615
O 1.7377 3.1292 0.0715
H -1.1739 1.3637 -0.3510
H -1.7330 0.1046 -1.4528

Structure: NC(=O)N1CC[C@@H](C=O)CC1=O

38
C13H24S
H 0.0747 2.3889 -0.0257
H 1.5100 -1.7897 1.5352
C 0.8741 -1.0178 1.9734
C -1.7481 1.6047 0.8106
H -2.2083 -0.4894 -1.2750
S 1.3504 -1.0158 3.7194
H -0.8363 -2.3830 1.8994
C 0.2208 0.2326 -0.0477
C 1.9372 1.2511 -1.6322
C 1.1108 0.0002 -1.3159
C -2.1893 -0.6854 -0.2014
H -0.4001 -1.8281 -0.3730
H 2.1324 0.5135 1.0535
C -0.5906 1.5380 -0.1807
H 0.9204 -0.4405 -3.4162
C 2.0885 -1.1637 -1.1160
H 2.6089 1.0446 -2.4667
H 0.7178 1.1118 1.8852
C -2.7937 0.5116 0.5412
C -0.5852 -1.3439 1.6889
H 1.5752 -2.1006 -0.8993
H -3.2369 0.1872 1.4833
H 2.5487 1.5593 -0.7837
H -2.8040 -1.5738 -0.0424
C 1.0813 0.3066 1.2429
H -0.2878 -1.2570 -2.4343
H 2.6636 -1.3128 -2.0308
H -2.2133 2.5898 0.7690
H -1.2191 -0.7169 2.3211
H 0.4843 -0.0677 4.0996
C 0.2647 -0.3251 -2.5519
H -0.9927 1.6379 -1.1916
H -3.6113 0.9173 -0.0560
H -1.3563 1.5016 1.8244
H 1.3059 2.0912 -1.9182
H -0.4458 0.4666 -2.7862
C -0.7498 -0.9747 0.2107
H 2.7989 -0.9690 -0.3130

Structure: CC(C)(C)[C@@]12CCCC[C@@H]1C[C@H](S)C2

38
C13H24S
C -1.3535 0.0180 0.2951
H 0.5414 2.8996 0.2113
H -2.1411 2.3219 1.4825
H -1.7762 3.4013 0.1523
H 0.1622 0.8270 2.3954
H 0.4639 1.8193 -1.7074
H -1.6920 0.1022 1.3407
C 0.1862 -0.0847 0.4626
C -1.5171 2.4369 0.5918
H -2.9282 -1.4667 0.0700
C -0.0421 2.4546 1.0110
H 0.2530 -1.2999 2.2634
H 0.0686 3.1248 1.8660
H -0.1479 -4.4634 1.0602
H -1.4465 1.4317 -1.3503
C 1.1151 -0.0967 -0.8203
C -1.8677 1.2853 -0.3560
H -1.6830 -1.5832 -1.1633
H -0.3167 -0.5892 -2.3953
H -2.9518 1.2322 -0.4780
C -1.0345 -2.2615 0.8145
C -1.8599 -1.3558 -0.1155
H -1.6143 -2.4523 1.7154
H 2.8827 -0.1928 0.4834
H 1.3497 -1.0360 -2.7350
C 1.3721 1.2852 -1.4427
H 1.1362 -2.0393 0.9518
H 1.9455 1.1401 -2.3595
C 0.5935 -0.9899 -1.9489
H 1.9698 1.9177 -0.7885
H 3.2155 -0.3698 -1.2363
H 1.6307 1.1877 1.5202
C 0.2472 -1.4640 1.1844
C 0.5493 1.0855 1.4055
H 2.5290 -1.7123 -0.3448
C 2.5114 -0.6286 -0.4443
H 0.4076 -2.0100 -1.6159
S -0.7582 -3.8751 0.0246

Structure: CC(C)(C)[C@@]12CCCC[C@H]1C[C@@H](S)C2